Computed reaction enthalpies from bond strengths (gas phase, 298.15 K, bond dissociation enthalpies in kJ/mol, machine-learned potential, ±2 kJ/mol)

C=CC(SC#N)C(=O)O + [H][H] → O=CO + C=CCSC#N; broken C-C in C=CC(SC#N)C(=O)O 305, H-H in [H][H] 435; formed C-H in O=CO 412, C-H in C=CCSC#N 356; ΔH 740 - 768 = -28 kJ/mol